**Conformers (computed, gas phase, atoms numbered as in the SMILES, hydrogens last, ±0.1 kcal/mol)**

COC(=O)C(=O)/C=C/[C@@H](O)c1ccc(C)cc1

conformer,shape,relative energy (kcal/mol)
1,C1-O2-C3-O4 0°; O2-C3-C5-O6 -9°; C3-C5-C7-C8 178°; C7-C8-C9-O10 -5°; C8-C9-O10-H24 168°,0.00
2,C1-O2-C3-O4 0°; O2-C3-C5-O6 -13°; C3-C5-C7-C8 -179°; C7-C8-C9-O10 -5°; C8-C9-O10-H24 170°,0.04
3,C1-O2-C3-O4 1°; O2-C3-C5-O6 54°; C3-C5-C7-C8 6°; C7-C8-C9-O10 -2°; C8-C9-O10-H24 169°,0.68
4,C1-O2-C3-O4 0°; O2-C3-C5-O6 -6°; C3-C5-C7-C8 -179°; C7-C8-C9-O10 124°; C8-C9-O10-H24 -56°,0.94
5,C1-O2-C3-O4 0°; O2-C3-C5-O6 5°; C3-C5-C7-C8 176°; C7-C8-C9-O10 130°; C8-C9-O10-H24 168°,0.96

NC(=O)n1ncc([C@@H](O)B(O)O)n1

conformer,shape,relative energy (kcal/mol)
1,H14-N1-C2-O3 -1°; N1-C2-N4-N5 1°; C6-C7-C8-O9 11°; C7-C8-O9-H18 142°; C7-C8-B10-O11 -145°; hydrogen bond O9-H···O11 2.19 Å; hydrogen bond O12-H···N13 2.05 Å,0.00
2,H14-N1-C2-O3 -6°; N1-C2-N4-N5 -3°; C6-C7-C8-O9 -170°; C7-C8-O9-H18 -21°; C7-C8-B10-O11 59°; hydrogen bond O9-H···N13 2.14 Å; hydrogen bond O12-H···O9 2.13 Å,0.67
3,H14-N1-C2-O3 3°; N1-C2-N4-N5 179°; C6-C7-C8-O9 -174°; C7-C8-O9-H18 -24°; C7-C8-B10-O11 60°; hydrogen bond O9-H···N13 2.20 Å; hydrogen bond O12-H···O9 2.13 Å,2.21
4,H14-N1-C2-O3 2°; N1-C2-N4-N5 1°; C6-C7-C8-O9 21°; C7-C8-O9-H18 69°; C7-C8-B10-O11 -153°; hydrogen bond O12-H···N13 2.03 Å,3.30
5,H14-N1-C2-O3 -5°; N1-C2-N4-N5 180°; C6-C7-C8-O9 80°; C7-C8-O9-H18 93°; C7-C8-B10-O11 75°; hydrogen bond O9-H···O12 2.25 Å,8.82

CC(=O)CCOC(=N)CCC#N

conformer,shape,relative energy (kcal/mol)
1,C1-C2-C4-C5 -170°; C2-C4-C5-O6 65°; C4-C5-O6-C7 78°; C5-O6-C7-N8 8°; O6-C7-C9-C10 52°,0.00
2,C1-C2-C4-C5 -85°; C2-C4-C5-O6 -58°; C4-C5-O6-C7 95°; C5-O6-C7-N8 8°; O6-C7-C9-C10 98°,1.48
3,C1-C2-C4-C5 176°; C2-C4-C5-O6 173°; C4-C5-O6-C7 77°; C5-O6-C7-N8 4°; O6-C7-C9-C10 50°,1.89
4,C1-C2-C4-C5 168°; C2-C4-C5-O6 -66°; C4-C5-O6-C7 168°; C5-O6-C7-N8 9°; O6-C7-C9-C10 66°,1.90

C#CC[C@@H]1CC[C@@H](Cl)C1

conformer,shape,relative energy (kcal/mol)
1,C2-C3-C4-C5 57°,0.00
2,C2-C3-C4-C5 179°,0.84
3,C2-C3-C4-C5 63°,0.95
4,C2-C3-C4-C5 -176°,1.71
5,C2-C3-C4-C5 -60°,1.77

C=CCC(=O)Nc1cccc(SC)c1

conformer,shape,relative energy (kcal/mol)
1,C1-C2-C3-C4 110°; C2-C3-C4-O5 150°; C3-C4-N6-C7 -179°; C4-N6-C7-C8 -178°; C10-C11-S12-C13 -178°,0.00
2,C1-C2-C3-C4 -112°; C2-C3-C4-O5 -148°; C3-C4-N6-C7 178°; C4-N6-C7-C8 -3°; C10-C11-S12-C13 2°,0.85
3,C1-C2-C3-C4 -111°; C2-C3-C4-O5 -148°; C3-C4-N6-C7 177°; C4-N6-C7-C8 5°; C10-C11-S12-C13 -56°,1.69

O=C(O)C/C=C/C(=O)OCOc1ccccc1

conformer,shape,relative energy (kcal/mol)
1,O1-C2-O3-H18 0°; O1-C2-C4-C5 7°; C2-C4-C5-C6 128°; C5-C6-C7-O8 173°; C6-C7-O9-C10 177°,0.00
2,O1-C2-O3-H18 0°; O1-C2-C4-C5 -4°; C2-C4-C5-C6 -128°; C5-C6-C7-O8 4°; C6-C7-O9-C10 179°,0.05
3,O1-C2-O3-H18 0°; O1-C2-C4-C5 7°; C2-C4-C5-C6 131°; C5-C6-C7-O8 -3°; C6-C7-O9-C10 -179°,0.09
4,O1-C2-O3-H18 0°; O1-C2-C4-C5 6°; C2-C4-C5-C6 129°; C5-C6-C7-O8 178°; C6-C7-O9-C10 180°,0.22
5,O1-C2-O3-H18 1°; O1-C2-C4-C5 -122°; C2-C4-C5-C6 121°; C5-C6-C7-O8 179°; C6-C7-O9-C10 179°,0.45